Enthalpies of isomers (calculated, isolated molecules, 298.15 K)

C15H14BrN3OS (±0.013 eV)

isomer	ΔH relative to the lowest isomer listed (eV)
C#Cc1nc(C#C[C@H]2[C@@H](Br)CN[C@H]2OC)sc1C#CNC	0.138
C#Cc1nc(C#C[C@@H]2[C@H](OC)NC[C@H]2Br)sc1C#CNC	0.060
C#Cc1nc(C#C[C@H]2[C@H](Br)CN[C@@H]2OC)sc1C#CNC	0.004
C#Cc1nc(C#C[C@H]2[C@H](OC)NC[C@H]2Br)sc1C#CNC	0.000

C5H11NO2S (±0.008 eV)

isomer	ΔH relative to the lowest isomer listed (eV)
COC/C(=N/CS)OC	0.117
COC/C(=N\CS)OC	0.000

C6H8N2O3 (±0.009 eV)

isomer	ΔH relative to the lowest isomer listed (eV)
N#C[C@H]1CCC[C@@H]([N+](=O)[O-])O1	0.151
N#C[C@H]1CCC[C@H]([N+](=O)[O-])O1	0.000

C15H20BN3O2 (±0.013 eV)

isomer	ΔH relative to the lowest isomer listed (eV)
N#C[C@H]1NCC[C@H]1Cc1cccc2c1CC[C@@H](B(O)O)N2	0.051
N#C[C@H]1NCC[C@@H]1Cc1cccc2c1CC[C@H](B(O)O)N2	0.034
N#C[C@H]1NCC[C@H]1Cc1cccc2c1CC[C@H](B(O)O)N2	0.016
N#C[C@H]1NCC[C@@H]1Cc1cccc2c1CC[C@@H](B(O)O)N2	0.000

C10H18O2 (±0.02 eV)

isomer	ΔH relative to the lowest isomer listed (eV)
C1CC(OC[C@H]2CCCOC2)C1	2.286
C=C[C@@H]1C[C@H](C(C)(C)C(O)O)C1	1.930
C1COC[C@H]2CCOCC[C@H]2C1	1.816
CCO[C@H]1CC[C@H]2C[C@@H](C)O[C@@H]21	1.715
C=CCCC(=O)[C@H](O)C(C)(C)C	1.345
CC(C)(C)COC(=O)CC1CC1	1.166
CC(C)(C)CC(=O)OCC1CC1	1.163
C=CCCC(=O)OCC(C)(C)C	0.880
CC(C)[C@H]1CCC(=O)[C@@H](CO)C1	0.606
COC(=O)C1(C(C)C)CCCC1	0.448
CC(C)[C@H]1C[C@@H](C(C)C)C(=O)O1	0.081
CC[C@@H]1CC[C@@H](OC(C)=O)CC1	0.000

C12H23BO4 (±0.012 eV)

isomer	ΔH relative to the lowest isomer listed (eV)
CCO[C@H]1CC[C@H]2C[C@@H](C)OC[C@H]2[C@@H]1B(O)O	0.363
CCO[C@H]1CC[C@@H]2C[C@H](C)OC[C@@H]2[C@H]1B(O)O	0.268
CCO[C@H]1CC[C@@H]2C[C@H](C)OC[C@H]2[C@@H]1B(O)O	0.043
CCO[C@H]1CC[C@@H]2C[C@H](C)OC[C@H]2[C@H]1B(O)O	0.000

C9H15BO2 (±0.01 eV)

isomer	ΔH relative to the lowest isomer listed (eV)
OB(O)[C@H]1C[C@H]1/C=C\C1CCC1	0.090
OB(O)[C@H]1C[C@H]1/C=C/C1CCC1	0.048
OB(O)[C@H]1C[C@@H]1/C=C/C1CCC1	0.000

C8H10N2 (±0.02 eV)

isomer	ΔH relative to the lowest isomer listed (eV)
C#CN1CCN(C#C)CC1	4.258
C#CN1CCC(C#N)CC1	2.076
C#CC1CCN(C#N)CC1	2.058
C#C[C@H]1CCC[C@H](C#N)N1	1.882
CC#Cc1ccc(CN)[nH]1	1.452
N#CC[C@H](C#N)C1CCC1	1.011
C=CC[C@H](C#N)CCC#N	0.795
c1cnc(C2CCC2)nc1	0.673
c1cc(C2CCC2)ncn1	0.666
C=Cc1cccnc1CN	0.522
C=CCc1ncccc1N	0.304
N/C=C\c1cccc(N)c1	0.000